**Electron affinities of radicals (calculated, gas phase, 298.15 K, ±0.02 eV)**

radical: anion; electron affinity (eV)
CC(=O)[CH]NC(=O)C(N)C(C)=O: CC(=O)[CH-]NC(=O)C(N)C(C)=O; 2.060
CC(=O)CNC(=O)[C](N)C(C)=O: CC(=O)CNC(=O)[C-](N)C(C)=O; 2.178
CSC1C[CH]C(=O)C(C#N)C1: CSC1C[CH-]C(=O)C(C#N)C1; 2.333
[CH2]C(=O)CNC(=O)C(N)C(C)=O: [CH2-]C(=O)CNC(=O)C(N)C(C)=O; 2.334
[CH2]C(=O)C(N)C(=O)NCC(C)=O: [CH2-]C(=O)C(N)C(=O)NCC(C)=O; 2.613
CSC1CCC(=O)[C](C#N)C1: CSC1CCC(=O)[C-](C#N)C1; 2.787
[C]#CC1CC1: [C-]#CC1CC1; 2.795
CC(=O)C[N]C(=O)C(N)C(C)=O: CC(=O)C[N-]C(=O)C(N)C(C)=O; 3.545
[O]C(=O)c1cnc(C2CC2)cn1: O=C([O-])c1cnc(C2CC2)cn1; 3.726